Isomers, computed (isolated molecules, 298.15 K)

C14H20N4O2 (±4 kJ/mol):

isomer,enthalpy above the lowest of these (kJ/mol)
C[C@H]1C[C@H]2[C@@H](CC[C@H]1[N+](=O)[O-])C[C@@H]2Cc1ccnnn1,512.9
O/N=C/[C@H]1C[C@H]2C[C@H](Oc3cccnc3)N[C@H]2CCN1,269.4
C#Cc1cnnn1C[C@H](O)[C@H]1CCCC[C@H](C(N)=O)C1,239.9
C=CN1CC[C@H](NC(=O)N[C@@H]2Cc3occc3CN2)C1,118.4
O=C(Nc1ccccn1)N[C@H]1CC[C@H]2NCC[C@H]2CO1,0.0

C6H8BNO4 (±0.9 kJ/mol):

isomer,enthalpy above the lowest of these (kJ/mol)
C=C[C@H]1C(=O)NC(=O)[C@H]1B(O)O,7.3
C=C[C@H]1C(=O)NC(=O)[C@@H]1B(O)O,0.0

C10H18FO2PS (±1 kJ/mol):

isomer,enthalpy above the lowest of these (kJ/mol)
CC(=O)[C@H]1CCC[C@H](S)[C@H]([P@@](C)CF)O1,7.3
CC(=O)[C@H]1CCC[C@@H](S)[C@H]([P@@](C)CF)O1,6.2
CC(=O)[C@H]1CCC[C@H](S)[C@H]([P@](C)CF)O1,0.6
CC(=O)[C@H]1CCC[C@H](S)[C@@H]([P@@](C)CF)O1,0.0

C10H18N2O2S4 (±1.2 kJ/mol):

isomer,enthalpy above the lowest of these (kJ/mol)
O=S(=O)([C@H]1CN[C@H]2CCSCN[C@@H]12)[C@@H]1CSCS1,26.5
O=S(=O)([C@H]1CN[C@@H]2CCSCN[C@@H]21)[C@@H]1CSCS1,19.0
O=S(=O)([C@H]1CN[C@H]2CCSCN[C@H]12)[C@@H]1CSCS1,5.0
O=S(=O)([C@H]1CSCS1)[C@H]1CN[C@H]2CCSCN[C@H]12,0.0

C7H8N2O2 (±2 kJ/mol):

isomer,enthalpy above the lowest of these (kJ/mol)
CC(C)Oc1conc1C#N,285.3
CC(=O)c1ncccc1NO,200.0
Nc1ncc(CO)cc1C=O,50.6
O=C(O)CCc1ncccn1,0.0

C8H14O4S (±1 kJ/mol):

isomer,enthalpy above the lowest of these (kJ/mol)
COC(=O)[C@H]1CC[C@H]1CS(C)(=O)=O,9.0
COC(=O)[C@H]1CC[C@@H]1CS(C)(=O)=O,0.0

C14H25F2N (±1.1 kJ/mol):

isomer,enthalpy above the lowest of these (kJ/mol)
CC(C)[C@H]1CCC[C@H]2N[C@H](C(F)F)C[C@@H]2CC1,9.8
CC(C)[C@H]1CCC[C@@H]2N[C@H](C(F)F)C[C@H]2CC1,7.2
CC(C)[C@H]1CCC[C@H]2N[C@H](C(F)F)C[C@H]2CC1,5.4
CC(C)[C@H]1CCC[C@H]2N[C@@H](C(F)F)C[C@@H]2CC1,0.0

C10H16O (±0.9 kJ/mol):

isomer,enthalpy above the lowest of these (kJ/mol)
OC/C=C\[C@H]1C[C@H]1C1CCC1,6.9
OC/C=C\[C@H]1C[C@@H]1C1CCC1,2.2
OC/C=C/[C@H]1C[C@@H]1C1CCC1,1.8
OC/C=C/[C@H]1C[C@H]1C1CCC1,0.0